Calculated positions (Å), relaxed molecules. Atoms in the order of the SMILES, hydrogens last

{"atoms": ["C", "C", "C", "C", "C", "C", "C", "H", "H", "H", "H", "H", "H", "H", "H", "H", "H"],
 "positions": [[-1.55, -1.233, 1.25], [-0.315, -0.343, 1.228], [0.405, -0.351, -0.125], [-0.387, 0.259, -1.248], [0.309, 1.273, -1.796], [1.59, 1.408, -1.096], [1.659, 0.474, -0.129], [-2.026, -1.217, 2.229], [-1.286, -2.267, 1.023], [-2.287, -0.907, 0.516], [0.386, -0.671, 1.997], [-0.588, 0.688, 1.465], [0.649, -1.393, -0.375], [-1.363, -0.082, -1.554], [-0.012, 1.894, -2.618], [2.343, 2.146, -1.327], [2.474, 0.323, 0.563]]}

Bonds of each atom but hydrogen, with their lengths:
C1: C2 1.522, H8 1.089, H9 1.091, H10 1.090
C2: C1 1.522, C3 1.533, H11 1.091, H12 1.093
C3: C2 1.533, C4 1.503, C7 1.501, H13 1.099
C4: C3 1.503, C5 1.346, H14 1.078
C5: C4 1.346, C6 1.466, H15 1.079
C6: C5 1.466, C7 1.346, H16 1.079
C7: C3 1.501, C6 1.346, H17 1.080

Double bonds: C4=C5, C6=C7

SMILES: CCC1C=CC=C1

---

{"atoms": ["C", "C", "C", "C", "C", "O", "C", "C", "Br", "H", "H", "H", "H", "H", "H", "H"],
 "positions": [[-0.519, -2.629, -1.532], [-0.702, -1.905, -0.587], [-0.911, -0.999, 0.539], [-0.374, 0.4, 0.247], [-0.67, 1.347, 1.398], [-1.245, 1.022, 2.406], [1.106, 0.409, 0.003], [1.772, 1.253, -0.779], [0.943, 2.605, -1.796], [-0.365, -3.275, -2.361], [-1.972, -0.935, 0.776], [-0.422, -1.395, 1.431], [-0.872, 0.819, -0.633], [-0.304, 2.377, 1.252], [1.696, -0.324, 0.541], [2.842, 1.228, -0.905]]}

Bonds of each atom but hydrogen, with their lengths:
C1: C2 1.204, H10 1.062
C2: C1 1.204, C3 1.460
C3: C2 1.460, C4 1.527, H11 1.089, H12 1.092
C4: C3 1.527, C5 1.520, C7 1.500, H13 1.095
C5: C4 1.520, O6 1.205, H14 1.103
O6: C5 1.205
C7: C4 1.500, C8 1.329, H15 1.084
C8: C7 1.329, Br9 1.884, H16 1.078
Br9: C8 1.884

Double bonds: C5=O6, C7=C8
Triple bond: C1#C2

SMILES: C#CC[C@@H](C=O)/C=C\Br

---

{"atoms": ["C", "C", "Si", "C", "C", "C", "C", "C", "F", "C", "C", "H", "H", "H", "H", "H", "H", "H", "H", "H"],
 "positions": [[-0.365, 3.244, -1.474], [0.291, 2.759, -0.578], [1.292, 1.996, 0.743], [1.725, 0.239, 0.254], [0.499, -0.621, 0.128], [-0.188, -0.718, -1.083], [-1.344, -1.48, -1.197], [-1.813, -2.142, -0.077], [-2.93, -2.882, -0.179], [-1.166, -2.069, 1.142], [-0.01, -1.302, 1.235], [-0.943, 3.677, -2.256], [0.51, 1.986, 1.992], [2.514, 2.801, 0.932], [2.402, -0.168, 1.009], [2.275, 0.269, -0.688], [0.186, -0.189, -1.95], [-1.878, -1.564, -2.132], [-1.563, -2.602, 1.993], [0.505, -1.237, 2.184]]}

Bonds of each atom but hydrogen, with their lengths:
C1: C2 1.212, H12 1.064
C2: C1 1.212, Si3 1.825
Si3: C2 1.825, C4 1.874, H13 1.474, H14 1.475
C4: Si3 1.874, C5 1.503, H15 1.093, H16 1.091
C5: C4 1.503, C6 1.396, C11 1.396
C6: C5 1.396, C7 1.389, H17 1.082
C7: C6 1.389, C8 1.383, H18 1.080
C8: C7 1.383, F9 1.344, C10 1.382
F9: C8 1.344
C10: C8 1.382, C11 1.390, H19 1.080
C11: C5 1.396, C10 1.390, H20 1.082

Triple bond: C1#C2
Aromatic bonds: C5:C6, C5:C11, C6:C7, C7:C8, C8:C10, C10:C11

SMILES: C#C[SiH2]Cc1ccc(F)cc1

---

{"atoms": ["C", "C", "C", "C", "C", "O", "S", "C", "C", "C", "C", "C", "C", "H", "H", "H", "H", "H", "H", "H", "H", "H", "H", "H", "H", "H", "H", "H", "H", "H", "H", "H", "H"],
 "positions": [[-0.751, -4.002, 1.929], [-1.047, -2.792, 1.457], [-0.741, -2.351, 0.06], [-2.008, -2.015, -0.728], [-1.78, -1.648, -2.191], [-1.444, -0.289, -2.396], [0.526, -1.029, 0.043], [-0.351, 0.295, 0.792], [0.019, 1.581, 0.824], [1.241, 2.238, 0.214], [1.256, 2.055, -1.306], [1.181, 3.733, 0.526], [2.524, 1.659, 0.818], [-0.998, -4.287, 2.941], [-0.246, -4.735, 1.314], [-1.552, -2.077, 2.096], [-0.217, -3.162, -0.453], [-2.557, -1.204, -0.246], [-2.646, -2.902, -0.684], [-2.701, -1.806, -2.748], [-1.018, -2.308, -2.622], [-0.618, -0.126, -1.93], [-1.269, 0.007, 1.285], [-0.655, 2.239, 1.361], [0.331, 2.422, -1.752], [2.088, 2.615, -1.737], [1.383, 1.01, -1.584], [1.161, 3.905, 1.603], [0.287, 4.184, 0.092], [2.052, 4.243, 0.114], [3.394, 2.154, 0.385], [2.613, 0.59, 0.626], [2.544, 1.81, 1.897]]}

Bonds of each atom but hydrogen, with their lengths:
C1: C2 1.332, H14 1.080, H15 1.082
C2: C1 1.332, C3 1.497, H16 1.084
C3: C2 1.497, C4 1.529, S7 1.831, H17 1.093
C4: C3 1.529, C5 1.525, H18 1.092, H19 1.094
C5: C4 1.525, O6 1.415, H20 1.088, H21 1.096
O6: C5 1.415, H22 0.962
S7: C3 1.831, C8 1.756
C8: S7 1.756, C9 1.339, H23 1.081
C9: C8 1.339, C10 1.516, H24 1.084
C10: C9 1.516, C11 1.531, C12 1.528, C13 1.532
C11: C10 1.531, H25 1.091, H26 1.092, H27 1.089
C12: C10 1.528, H28 1.091, H29 1.091, H30 1.090
C13: C10 1.532, H31 1.091, H32 1.090, H33 1.090

Double bonds: C1=C2, C8=C9

SMILES: C=C[C@@H](CCO)S/C=C\C(C)(C)C

---

{"atoms": ["C", "C", "C", "C", "C", "O", "S", "C", "O", "O", "H", "H", "H", "H", "H", "H", "H", "H", "H", "H"],
 "positions": [[-1.918, 2.316, -2.153], [-1.721, 1.149, -1.923], [-1.439, -0.252, -1.618], [-0.117, -0.423, -0.86], [-0.16, 0.272, 0.481], [-1.103, -0.361, 1.302], [1.43, 0.295, 1.324], [1.911, -1.4, 1.441], [1.142, 0.759, 2.655], [2.374, 0.991, 0.499], [-2.102, 3.339, -2.369], [-2.252, -0.664, -1.022], [-1.394, -0.819, -2.546], [0.705, -0.01, -1.444], [0.062, -1.487, -0.705], [-0.367, 1.342, 0.352], [-1.103, 0.096, 2.15], [1.09, -1.968, 1.869], [2.189, -1.766, 0.458], [2.769, -1.411, 2.109]]}

Bonds of each atom but hydrogen, with their lengths:
C1: C2 1.206, H11 1.062
C2: C1 1.206, C3 1.461
C3: C2 1.461, C4 1.533, H12 1.089, H13 1.088
C4: C3 1.533, C5 1.511, H14 1.090, H15 1.090
C5: C4 1.511, O6 1.401, S7 1.800, H16 1.097
O6: C5 1.401, H17 0.963
S7: C5 1.800, C8 1.766, O9 1.439, O10 1.434
C8: S7 1.766, H18 1.086, H19 1.085, H20 1.087
O9: S7 1.439
O10: S7 1.434

Double bonds: S7=O9, S7=O10
Triple bond: C1#C2

SMILES: C#CCC[C@@H](O)S(C)(=O)=O

---

{"atoms": ["O", "N", "C", "C", "C", "C", "C", "C", "F", "F", "F", "C", "C", "H", "H", "H", "H", "H", "H"],
 "positions": [[1.114, 3.169, -1.415], [-0.272, 3.322, -1.418], [-0.902, 2.307, -0.953], [-0.455, 1.017, -0.416], [-1.472, 0.144, -0.004], [-1.18, -1.1, 0.528], [0.148, -1.492, 0.655], [0.461, -2.857, 1.194], [-0.349, -3.187, 2.206], [1.717, -2.948, 1.639], [0.31, -3.801, 0.254], [1.171, -0.643, 0.251], [0.877, 0.606, -0.28], [1.408, 4.003, -1.785], [-1.974, 2.463, -0.973], [-2.503, 0.453, -0.101], [-1.974, -1.759, 0.846], [2.2, -0.952, 0.359], [1.677, 1.256, -0.585]]}

Bonds of each atom but hydrogen, with their lengths:
O1: N2 1.394, H14 0.959
N2: O1 1.394, C3 1.282
C3: N2 1.282, C4 1.467, H15 1.083
C4: C3 1.467, C5 1.402, C13 1.401
C5: C4 1.402, C6 1.384, H16 1.081
C6: C5 1.384, C7 1.390, H17 1.080
C7: C6 1.390, C8 1.501, C12 1.389
C8: C7 1.501, F9 1.338, F10 1.336, F11 1.341
F9: C8 1.338
F10: C8 1.336
F11: C8 1.341
C12: C7 1.389, C13 1.389, H18 1.080
C13: C4 1.401, C12 1.389, H19 1.075

Double bond: N2=C3
Aromatic bonds: C4:C5, C4:C13, C5:C6, C6:C7, C7:C12, C12:C13

SMILES: O/N=C\c1ccc(C(F)(F)F)cc1

---

{"atoms": ["C", "C", "C", "C", "C", "O", "C", "C", "C", "C", "H", "H", "H", "H", "H", "H", "H", "H", "H", "H", "H", "H", "H", "H"],
 "positions": [[0.367, 1.336, -0.808], [0.963, 0.268, -0.26], [0.618, -0.238, 1.077], [-0.607, -0.339, 1.608], [-1.897, 0.033, 0.957], [-2.884, -0.868, 1.415], [-4.147, -0.558, 0.876], [2.056, -0.482, -0.937], [3.488, -0.089, -0.665], [2.884, 0.126, -2.025], [0.622, 1.671, -1.803], [-0.367, 1.91, -0.261], [1.454, -0.604, 1.664], [-0.713, -0.749, 2.605], [-2.188, 1.058, 1.228], [-1.812, -0.006, -0.135], [-4.468, 0.445, 1.173], [-4.852, -1.289, 1.261], [-4.134, -0.611, -0.217], [1.883, -1.548, -1.009], [4.217, -0.875, -0.544], [3.643, 0.786, -0.052], [3.204, -0.518, -2.83], [2.673, 1.144, -2.316]]}

Bonds of each atom but hydrogen, with their lengths:
C1: C2 1.340, H11 1.080, H12 1.080
C2: C1 1.340, C3 1.471, C8 1.488
C3: C2 1.471, C4 1.339, H13 1.085
C4: C3 1.339, C5 1.492, H14 1.083
C5: C4 1.492, O6 1.413, H15 1.099, H16 1.096
O6: C5 1.413, C7 1.408
C7: O6 1.408, H17 1.094, H18 1.086, H19 1.094
C8: C2 1.488, C9 1.510, C10 1.496, H20 1.082
C9: C8 1.510, C10 1.504, H21 1.079, H22 1.080
C10: C8 1.496, C9 1.504, H23 1.079, H24 1.080

Double bonds: C1=C2, C3=C4

SMILES: C=C(/C=C\COC)C1CC1

---

{"atoms": ["C", "C", "O", "O", "C", "C", "C", "C", "N", "C", "C", "C", "H", "H", "H", "H", "H", "H", "H", "H", "H", "H", "H", "H", "H", "H", "H", "H", "H"],
 "positions": [[0.922, -4.27, 1.767], [0.24, -3.417, 0.739], [-0.332, -3.825, -0.24], [0.349, -2.113, 1.047], [-0.28, -1.21, 0.12], [0.502, -1.048, -1.195], [0.673, 0.468, -1.389], [-0.361, 1.106, -0.455], [-0.06, 2.489, -0.122], [-0.046, 3.315, -1.319], [-1.032, 3.024, 0.818], [-0.324, 0.17, 0.75], [1.98, -4.018, 1.804], [0.501, -4.071, 2.749], [0.797, -5.315, 1.509], [-1.281, -1.59, -0.079], [1.463, -1.555, -1.118], [-0.04, -1.511, -2.015], [0.55, 0.766, -2.429], [1.659, 0.796, -1.059], [-1.361, 1.039, -0.926], [-1.007, 3.284, -1.858], [0.738, 2.988, -1.997], [0.155, 4.347, -1.04], [-0.982, 2.489, 1.762], [-2.063, 2.96, 0.433], [-0.805, 4.072, 1.009], [0.604, 0.348, 1.298], [-1.162, 0.282, 1.435]]}

Bonds of each atom but hydrogen, with their lengths:
C1: C2 1.500, H13 1.088, H14 1.087, H15 1.084
C2: C1 1.500, O3 1.205, O4 1.344
O3: C2 1.205
O4: C2 1.344, C5 1.439
C5: O4 1.439, C6 1.539, C12 1.518, H16 1.089
C6: C5 1.539, C7 1.538, H17 1.089, H18 1.087
C7: C6 1.538, C8 1.532, H19 1.089, H20 1.090
C8: C7 1.532, N9 1.454, C12 1.526, H21 1.107
N9: C8 1.454, C10 1.454, C11 1.454
C10: N9 1.454, H22 1.102, H23 1.087, H24 1.088
C11: N9 1.454, H25 1.086, H26 1.102, H27 1.089
C12: C5 1.518, C8 1.526, H28 1.092, H29 1.088

Double bond: C2=O3

SMILES: CC(=O)O[C@@H]1CC[C@H](N(C)C)C1